**Bonds broken and formed (calculated, gas phase, 298.15 K, bond dissociation enthalpies in kJ/mol, ±1.9 kJ/mol)**

CCCSCC#N + hydrogen chloride, Cl → N#CCSCCl + ethane, CC; broken C-C in CCCSCC#N 349, Cl-H in hydrogen chloride, Cl 431; formed C-Cl in N#CCSCCl 323, C-H in ethane, CC 423; ΔH 780 - 746 = 34 kJ/mol